Computed tautomeric equilibria (isolated molecules, 298.15 K, machine-learned potential, ±1.8 kJ/mol)

{"tautomer_a": "C[SiH2]OCC(C)=O", "tautomer_b": "C=C(O)CO[SiH2]C", "delta_h_a_to_b_kj_per_mol": 47, "delta_g_a_to_b_kj_per_mol": 50}
{"tautomer_a": "C[SiH2]OCC(C)=O", "tautomer_b": "C[SiH2]OC=C(C)O", "delta_h_a_to_b_kj_per_mol": 29, "delta_g_a_to_b_kj_per_mol": 30}
{"tautomer_a": "Cc1ccc([SiH2]OCC=O)cc1", "tautomer_b": "Cc1ccc([SiH2]OC=CO)cc1", "delta_h_a_to_b_kj_per_mol": 21, "delta_g_a_to_b_kj_per_mol": 20}
{"tautomer_a": "Cc1ccc([SiH2]OC[N+](=O)[O-])cc1", "tautomer_b": "Cc1ccc([SiH2]OC=[N+]([O-])O)cc1", "delta_h_a_to_b_kj_per_mol": 49, "delta_g_a_to_b_kj_per_mol": 48}